Bond strengths, computed (gas phase, 298.15 K, some bonds left out, ±0.4 kcal/mol)

**O=C(O)NBr**

bond: radicals formed | bond dissociation enthalpy (kcal/mol)
C-N: O=[C]O + [NH]Br | 85.4
Br-N: [NH]C(=O)O + bromine atom ([Br]) | 53.7
O-H: [O]C(=O)NBr + hydrogen atom ([H]) | 109.4
N-H: O=C(O)[N]Br + hydrogen atom ([H]) | 98.2

**CC(CS)N=[N+]=[N-]**

C-C: methyl radical ([CH3]) + [N-]=[N+]=N[CH]CS | 81.9
C-C: C[CH]N=[N+]=[N-] + [CH2]S | 75.3
C-S: [CH2]C(C)N=[N+]=[N-] + sulfanyl radical ([SH]) | 76.1
C-N: C[CH]CS + [N]=[N+]=[N-] | 72.1
C-H: [CH2]C(CS)N=[N+]=[N-] + hydrogen atom ([H]) | 102.6
C-H: C[C](CS)N=[N+]=[N-] + hydrogen atom ([H]) | 88.9
C-H: CC([CH]S)N=[N+]=[N-] + hydrogen atom ([H]) | 95.0
S-H: CC(C[S])N=[N+]=[N-] + hydrogen atom ([H]) | 88.0